Electron affinities of radicals (computed, isolated molecules, 298.15 K, from a machine-learned potential, ±0.6 kcal/mol):

| radical | anion | electron affinity (kcal/mol) |
| --- | --- | --- |
| C#C[CH]C(=O)Nc1cccc(OC(C)=O)c1 | C#C[CH-]C(=O)Nc1cccc(OC(C)=O)c1 | 54.2 |
| C#CCC(=O)Nc1cccc(OC([CH2])=O)c1 | C#CCC(=O)Nc1cccc(OC([CH2-])=O)c1 | 54.3 |
| C#CCC(=O)[N]c1cccc(OC(C)=O)c1 | C#CCC(=O)[N-]c1cccc(OC(C)=O)c1 | 71.8 |
| [C]#CCC(=O)Nc1cccc(OC(C)=O)c1 | [C-]#CCC(=O)Nc1cccc(OC(C)=O)c1 | 86.5 |